**Reaction enthalpies from bond strengths (computed, isolated molecules, 298.15 K, bond dissociation enthalpies in kcal/mol, ±0.6 kcal/mol)**

Cc1cccc(C(=O)OCF)c1 + F -> FF + COC(=O)c1cccc(C)c1; broken F-C in Cc1cccc(C(=O)OCF)c1 114.6, F-H in F 136.3; formed F-F in FF 38.3, C-H in COC(=O)c1cccc(C)c1 99.1; ΔH 250.9 - 137.4 = 113.5 kcal/mol